Enthalpies of homolysis, calculated (isolated molecules, 298.15 K, from a machine-learned potential, ±0.4 kcal/mol)

CSC=CCO

bond	radicals formed	enthalpy of homolysis (kcal/mol)
C-S	methyl radical, [CH3] + OCC=C[S]	67.2
C-S	C[S] + [CH]=CCO	85.1
C-C	[CH]=CSC + [CH2]O	97.9
C-O	[CH2]C=CSC + hydroxyl radical, [OH]	76.0
C-H	[CH2]SC=CCO + hydrogen atom, [H]	94.0
C-H	CS[C]=CCO + hydrogen atom, [H]	103.1
C-H	CSC=[C]CO + hydrogen atom, [H]	109.4
C-H	CSC=C[CH]O + hydrogen atom, [H]	78.2
O-H	CSC=CC[O] + hydrogen atom, [H]	105.3

CSC=CCl

bond	radicals formed	enthalpy of homolysis (kcal/mol)
C-S	methyl radical, [CH3] + [S]C=CCl	66.5
C-S	C[S] + [CH]=CCl	86.2
C-Cl	[CH]=CSC + chlorine atom, [Cl]	95.5
C-H	[CH2]SC=CCl + hydrogen atom, [H]	94.2
C-H	CS[C]=CCl + hydrogen atom, [H]	103.4
C-H	CSC=[C]Cl + hydrogen atom, [H]	109.7

CSC=CN

bond	radicals formed	enthalpy of homolysis (kcal/mol)
C-S	methyl radical, [CH3] + NC=C[S]	57.2
C-S	C[S] + [CH]=CN	88.3
C-N	[CH]=CSC + amino radical, [NH2]	104.5
C-H	[CH2]SC=CN + hydrogen atom, [H]	94.1
C-H	CS[C]=CN + hydrogen atom, [H]	104.9
C-H	CSC=[C]N + hydrogen atom, [H]	108.1
N-H	CSC=C[NH] + hydrogen atom, [H]	84.4

CSC=CN(C)C

bond	radicals formed	enthalpy of homolysis (kcal/mol)
C-S	methyl radical, [CH3] + CN(C)C=C[S]	58.2
C-S	C[S] + [CH]=CN(C)C	86.0
C-N	[CH]=CSC + C[N]C	96.0
C-N	C[N]C=CSC + methyl radical, [CH3]	63.2
C-H	[CH2]SC=CN(C)C + hydrogen atom, [H]	93.5
C-H	CS[C]=CN(C)C + hydrogen atom, [H]	102.1
C-H	CSC=[C]N(C)C + hydrogen atom, [H]	107.5
C-H	[CH2]N(C)C=CSC + hydrogen atom, [H]	90.9